Computed isomers (isolated molecules, 298.15 K, from a machine-learned potential, ±1.1 kJ/mol)

**C7H12O3Si**

isomer: relative enthalpy (kJ/mol)
- CC(=O)O[C@H]1CC[C@H]([SiH3])C1=O: 3.4
- CC(=O)O[C@H]1CC[C@@H]([SiH3])C1=O: 0.0

**C15H25N5O2S**

- COC(=O)N1[C@H](CNc2nnc[nH]2)S[C@@H]2CCC[C@]21C(C)(C)C: 64.4
- COC(=O)N1[C@H](CNc2nnc[nH]2)S[C@@H]2CCC[C@@]21C(C)(C)C: 7.2
- COC(=O)N1[C@H](CNc2nnc[nH]2)S[C@H]2CCC[C@]21C(C)(C)C: 0.0